**Conformers (computed, isolated molecules, atoms numbered as in the SMILES, hydrogens last, ±0.1 kcal/mol)**

CC(C)c1cccc(SCc2ccc[nH]2)c1

| conformer | shape | energy above the lowest (kcal/mol) |
| --- | --- | --- |
| 1 | C1-C2-C4-C5 117°; C7-C8-S9-C10 174°; C8-S9-C10-C11 68°; S9-C10-C11-C12 -154° | 0.00 |
| 2 | C1-C2-C4-C5 117°; C7-C8-S9-C10 -135°; C8-S9-C10-C11 -72°; S9-C10-C11-C12 142° | 0.17 |
| 3 | C1-C2-C4-C5 21°; C7-C8-S9-C10 178°; C8-S9-C10-C11 -65°; S9-C10-C11-C12 154° | 0.59 |
| 4 | C1-C2-C4-C5 130°; C7-C8-S9-C10 75°; C8-S9-C10-C11 59°; S9-C10-C11-C12 97° | 0.76 |
| 5 | C1-C2-C4-C5 65°; C7-C8-S9-C10 12°; C8-S9-C10-C11 62°; S9-C10-C11-C12 -151° | 1.20 |

CC(C)c1cccc2c1CCNC2

| conformer | shape | energy above the lowest (kcal/mol) |
| --- | --- | --- |
| 1 | C1-C2-C4-C5 -38° | 0.00 |
| 2 | C1-C2-C4-C5 88° | 0.02 |
| 3 | C1-C2-C4-C5 -32° | 0.35 |
| 4 | C1-C2-C4-C5 -128° | 2.42 |